**Bonds broken and formed, computed (gas phase, 298.15 K, bond dissociation enthalpies in kcal/mol, machine-learned potential, ±0.6 kcal/mol)**

CC(=O)OCOC(=O)C(N)C#N + ClCl -> N#CC(N)C(=O)OCOC(=O)CCl + Cl
Broken: C-H in CC(=O)OCOC(=O)C(N)C#N 100.9, Cl-Cl in ClCl 57.8
Formed: C-Cl in N#CC(N)C(=O)OCOC(=O)CCl 75.8, H-Cl in Cl 103.0
ΔH = 158.7 - 178.8 = -20.1 kcal/mol